**Bond lengths and angles (calculated, gas phase, atoms numbered as in the SMILES, hydrogens last)**

C#C[C@H]1CCC[C@H](C(C)(C)C)C1:

bond: length (Å)
C1#C2: 1.206
C2-C3: 1.466
C3-C4: 1.534
C4-C5: 1.521
C5-C6: 1.527
C6-C7: 1.532
C7-C8: 1.550
C8-C9: 1.531
C8-C10: 1.529
C8-C11: 1.531
C7-C12: 1.531
C12-C3: 1.537

angle: value (degrees)
C1-C2-C3: 179.3
C2-C3-C4: 111.1
C2-C3-C12: 111.1
C4-C3-C12: 110.3
C3-C4-C5: 111.0
C4-C5-C6: 111.3
C5-C6-C7: 111.6
C6-C7-C8: 114.1
C6-C7-C12: 108.9
C8-C7-C12: 113.3
C7-C8-C9: 109.7
C7-C8-C10: 112.4
C7-C8-C11: 109.6
C9-C8-C10: 108.8

C#C[C@H]1CCC[C@@H](C(C)(C)C)C1:

bond: length (Å)
C1#C2: 1.206
C2-C3: 1.463
C3-C4: 1.531
C4-C5: 1.521
C5-C6: 1.526
C6-C7: 1.531
C7-C8: 1.550
C8-C9: 1.529
C8-C10: 1.531
C8-C11: 1.531
C7-C12: 1.531
C12-C3: 1.535

angle: value (degrees)
C1-C2-C3: 178.3
C2-C3-C4: 111.2
C2-C3-C12: 110.7
C4-C3-C12: 110.6
C3-C4-C5: 110.3
C4-C5-C6: 111.4
C5-C6-C7: 111.6
C6-C7-C8: 114.0
C6-C7-C12: 109.2
C8-C7-C12: 113.4
C7-C8-C9: 112.2
C7-C8-C10: 109.7
C7-C8-C11: 109.8
C9-C8-C10: 108.7

COCCSSCc1ccc(Cl)cc1:

bond: length (Å)
C1-O2: 1.408
O2-C3: 1.406
C3-C4: 1.508
C4-S5: 1.819
S5-S6: 2.029
S6-C7: 1.831
C7-C8: 1.494
C8:C9: 1.396
C9:C10: 1.387
C10:C11: 1.391
C11-Cl12: 1.731
C11:C13: 1.387
C13:C14: 1.392
C14:C8: 1.392

angle: value (degrees)
C1-O2-C3: 111.7
O2-C3-C4: 108.9
C3-C4-S5: 114.0
C4-S5-S6: 103.6
S5-S6-C7: 103.3
S6-C7-C8: 112.7
C7-C8-C9: 120.6
C7-C8-C14: 120.4
C9-C8-C14: 118.8
C8-C9-C10: 121.0
C9-C10-C11: 119.1
C10-C11-Cl12: 119.3
C10-C11-C13: 121.1
Cl12-C11-C13: 119.6

N#CCCc1cccc(CN)c1:

bond: length (Å)
N1#C2: 1.156
C2-C3: 1.463
C3-C4: 1.538
C4-C5: 1.503
C5:C6: 1.395
C6:C7: 1.389
C7:C8: 1.391
C8:C9: 1.393
C9-C10: 1.508
C10-N11: 1.464
C9:C12: 1.394
C12:C5: 1.392

angle: value (degrees)
N1-C2-C3: 177.8
C2-C3-C4: 111.7
C3-C4-C5: 111.9
C4-C5-C6: 120.8
C4-C5-C12: 120.3
C6-C5-C12: 118.9
C5-C6-C7: 120.3
C6-C7-C8: 120.1
C7-C8-C9: 120.5
C8-C9-C10: 121.5
C8-C9-C12: 118.7
C10-C9-C12: 119.7
C9-C10-N11: 114.3
C9-C12-C5: 121.5